Deprotonation enthalpies of CC(C)(C)C1CCCC(C(=O)O)N1 (calculated, isolated molecules, 298.15 K, from a machine-learned potential, ±0.6 kcal/mol)

| ion formed | atom | deprotonation enthalpy (kcal/mol) |
| --- | --- | --- |
| CC(C)(C)C1CCCC(C(=O)[O-])N1 | O | 339.1 |
| CC(C)(C)C1CCC[C-](C(=O)O)N1 | C | 366.3 |